Relaxed molecules: computed positions (Å); atoms in the order of the SMILES, hydrogens last

**O=C/C=C\C=N/c1ccco1**

atom x y z
O1 3.943 -3.065 0.323
C2 3.188 -2.162 0.028
C3 1.831 -2.071 0.583
C4 0.927 -1.100 0.329
C5 1.164 0.034 -0.554
N6 0.374 1.006 -0.858
C7 -0.897 1.202 -0.414
C8 -1.727 2.237 -0.741
C9 -2.948 2.023 -0.042
C10 -2.780 0.874 0.661
O11 -1.544 0.352 0.455
H12 3.513 -1.383 -0.676
H13 1.574 -2.877 1.258
H14 -0.035 -1.160 0.811
H15 2.136 0.093 -1.031
H16 -1.468 3.041 -1.404
H17 -3.832 2.635 -0.057
H18 -3.417 0.322 1.327

**C=CC/C=N\C(=O)CC(=O)OC**

atom x y z
C1 2.012 3.165 0.648
C2 1.423 2.010 0.350
C3 1.720 0.714 1.048
C4 0.567 0.309 1.920
N5 -0.071 -0.790 1.920
C6 0.296 -1.859 1.096
O7 1.326 -2.479 1.228
C8 -0.788 -2.278 0.128
C9 -1.091 -1.203 -0.883
O10 -0.380 -0.258 -1.122
O11 -2.244 -1.445 -1.513
C12 -2.578 -0.492 -2.532
H13 2.774 3.227 1.416
H14 1.758 4.077 0.127
H15 0.668 1.965 -0.425
H16 1.945 -0.074 0.332
H17 2.589 0.844 1.699
H18 0.234 1.060 2.635
H19 -1.700 -2.520 0.672
H20 -0.456 -3.168 -0.403
H21 -1.801 -0.466 -3.290
H22 -3.515 -0.835 -2.952
H23 -2.688 0.497 -2.097

**O=[N+]([O-])N1CCCC1**

atom x y z
O1 -1.009 -2.001 -1.843
N2 -1.087 -0.788 -1.692
O3 -1.516 0.016 -2.511
N4 -0.696 -0.298 -0.488
C5 0.112 -1.160 0.372
C6 0.594 -0.163 1.419
C7 0.825 1.109 0.602
C8 -0.337 1.123 -0.392
H9 -0.492 -1.968 0.772
H10 0.940 -1.591 -0.195
H11 1.488 -0.511 1.930
H12 -0.186 -0.001 2.162
H13 1.768 1.029 0.060
H14 0.858 2.010 1.208
H15 -0.071 1.503 -1.375
H16 -1.191 1.691 -0.027

**C#CCC(N)CC#C**

atom x y z
C1 -1.634 -2.341 2.053
C2 -0.928 -1.388 1.835
C3 -0.084 -0.240 1.509
C4 -0.114 0.078 0.016
N5 0.429 -1.055 -0.719
C6 0.749 1.308 -0.264
C7 0.720 1.680 -1.676
C8 0.669 1.947 -2.851
H9 -2.253 -3.176 2.265
H10 -0.424 0.629 2.076
H11 0.945 -0.453 1.801
H12 -1.147 0.316 -0.264
H13 0.405 -0.863 -1.713
H14 -0.137 -1.876 -0.554
H15 1.776 1.088 0.033
H16 0.395 2.147 0.337
H17 0.632 2.198 -3.882

**C=C(C)[C@@H]1COC(=O)[C@@H]1[S@@](C)=O**

atom x y z
C1 -0.184 1.109 2.495
C2 -0.136 0.090 1.634
C3 0.831 -1.046 1.800
C4 -1.069 0.077 0.445
C5 -1.794 -1.262 0.278
O6 -0.924 -2.087 -0.522
C7 -0.056 -1.321 -1.216
O8 0.776 -1.785 -1.941
C9 -0.347 0.138 -0.908
S10 1.070 1.275 -0.894
C11 1.441 1.167 -2.643
O12 0.466 2.608 -0.669
H13 -0.862 1.938 2.350
H14 0.474 1.144 3.352
H15 0.323 -2.010 1.838
H16 1.404 -0.921 2.716
H17 1.538 -1.092 0.969
H18 -1.776 0.897 0.538
H19 -1.962 -1.783 1.216
H20 -2.740 -1.145 -0.252
H21 -1.023 0.524 -1.678
H22 0.568 1.498 -3.202
H23 2.273 1.846 -2.818
H24 1.712 0.143 -2.888

**C#CCCC(=O)/C=C(/O)CC#N**

atom x y z
C1 -0.956 3.815 -3.241
C2 -0.410 2.872 -2.726
C3 0.225 1.729 -2.074
C4 -0.552 1.287 -0.841
C5 0.090 0.106 -0.148
O6 1.113 -0.404 -0.583
C7 -0.597 -0.364 1.054
C8 -0.194 -1.425 1.777
O9 -0.902 -1.765 2.866
C10 1.025 -2.255 1.426
C11 1.182 -3.380 2.343
N12 1.219 -4.234 3.124
H13 -1.428 4.646 -3.704
H14 1.246 1.985 -1.792
H15 0.302 0.899 -2.776
H16 -1.576 1.016 -1.106
H17 -0.636 2.107 -0.123
H18 -1.482 0.161 1.386
H19 -0.534 -2.551 3.288
H20 0.946 -2.615 0.403
H21 1.917 -1.632 1.449

**C[Si](C)(C)CSCN**

atom x y z
C1 -1.807 1.340 -1.231
Si2 -0.051 1.087 -0.660
C3 1.140 1.425 -2.057
C4 0.327 2.189 0.796
C5 0.183 -0.710 -0.133
S6 -1.004 -1.170 1.142
C7 -0.470 -2.880 1.495
N8 0.828 -3.059 2.094
H9 -2.513 1.147 -0.422
H10 -2.055 0.666 -2.053
H11 -1.961 2.363 -1.578
H12 2.173 1.245 -1.753
H13 0.929 0.792 -2.920
H14 1.068 2.464 -2.382
H15 -0.324 1.956 1.639
H16 1.359 2.064 1.127
H17 0.185 3.241 0.540
H18 0.064 -1.367 -0.999
H19 1.202 -0.824 0.247
H20 -0.511 -3.442 0.563
H21 -1.237 -3.269 2.161
H22 1.560 -2.774 1.457
H23 0.915 -2.487 2.924

**CP(C)[C@@H]1NC(=O)[C@@H]1C(C)(C)C**

atom x y z
C1 2.945 0.281 -0.008
P2 1.578 -0.077 1.169
C3 2.119 1.026 2.538
C4 0.314 1.081 0.458
N5 -0.748 1.460 1.400
C6 -1.781 1.239 0.525
O7 -2.964 1.446 0.603
C8 -0.829 0.650 -0.531
C9 -1.121 -0.796 -0.950
C10 0.067 -1.386 -1.703
C11 -2.330 -0.737 -1.888
C12 -1.472 -1.680 0.246
H13 3.102 1.355 -0.129
H14 3.863 -0.167 0.370
H15 2.732 -0.157 -0.981
H16 2.305 2.047 2.196
H17 1.368 1.036 3.326
H18 3.040 0.629 2.965
H19 0.843 1.959 0.066
H20 -0.718 2.071 2.201
H21 -0.807 1.278 -1.425
H22 0.913 -1.563 -1.039
H23 -0.211 -2.346 -2.141
H24 0.388 -0.729 -2.513
H25 -2.623 -1.746 -2.181
H26 -2.093 -0.175 -2.793
H27 -3.177 -0.257 -1.398
H28 -1.690 -2.691 -0.102
H29 -2.357 -1.306 0.762
H30 -0.652 -1.740 0.960